**Heats of reaction, calculated (gas phase, 298.15 K, machine-learned potential, ±0.03 eV)**

{"reaction": "CCC=NCC(F)(F)F + ClCl ⇌ CCC=NC(Cl)C(F)(F)F + Cl", "type": "chlorination of a saturated carbon", "heat_of_reaction_ev": -1.106, "delta_g_ev": -1.077}
{"reaction": "CCC=NCC(F)(F)F + C ⇌ CCC=NCC + FC(F)F", "type": "exchange of groups with methane", "heat_of_reaction_ev": 0.321, "delta_g_ev": 0.245}
{"reaction": "CCC=NCC(N)=O + O ⇌ CCC=NCC(=O)O + N", "type": "hydrolysis of the C(=O)-N bond", "heat_of_reaction_ev": 0.171, "delta_g_ev": 0.185}
{"reaction": "CCC=NCC(N)=O + ClCl ⇌ CCC=NC(Cl)C(N)=O + Cl", "type": "chlorination of a saturated carbon", "heat_of_reaction_ev": -1.146, "delta_g_ev": -1.126}
{"reaction": "CCC=NCC1CC1 + ClCl ⇌ CC(Cl)C=NCC1CC1 + Cl", "type": "chlorination of a saturated carbon", "heat_of_reaction_ev": -1.302, "delta_g_ev": -1.271}
{"reaction": "CCC=NCC1CC1 + [H][H] ⇌ CCC=NCCCC", "type": "opening of the three-membered ring with hydrogen", "heat_of_reaction_ev": -1.537, "delta_g_ev": -1.202}
{"reaction": "CCC=NCCC(C)=O + O ⇌ CCC=NCCC(C)(O)O", "type": "hydration of the carbonyl group", "heat_of_reaction_ev": -0.360, "delta_g_ev": 0.188}
{"reaction": "CCC=NCCC(C)=O + CO ⇌ CCC=NCCC(C)(O)OC", "type": "addition of methanol to the carbonyl group", "heat_of_reaction_ev": -0.470, "delta_g_ev": 0.138}
{"reaction": "CCC=NCCF + ClCl ⇌ CC(Cl)C=NCCF + Cl", "type": "chlorination of a saturated carbon", "heat_of_reaction_ev": -1.293, "delta_g_ev": -1.266}
{"reaction": "CCC=NCCF + [H][H] ⇌ CCCNCCF", "type": "hydrogenation of the C=N bond", "heat_of_reaction_ev": -0.825, "delta_g_ev": -0.449}
{"reaction": "CCC=NC[SiH3] + ClCl ⇌ CCC=NC([SiH3])Cl + Cl", "type": "chlorination of a saturated carbon", "heat_of_reaction_ev": -1.386, "delta_g_ev": -1.349}
{"reaction": "CCC=NC[SiH3] + [H][H] ⇌ CCCNC[SiH3]", "type": "hydrogenation of the C=N bond", "heat_of_reaction_ev": -0.809, "delta_g_ev": -0.435}
{"reaction": "CCCN=CC1CC1 + [H][H] ⇌ CCCNCC1CC1", "type": "hydrogenation of the C=N bond", "heat_of_reaction_ev": -0.787, "delta_g_ev": -0.409}
{"reaction": "CCCN=CC1CC1 + ClCl ⇌ CCCN=CC1CC1Cl + Cl", "type": "chlorination of a saturated carbon", "heat_of_reaction_ev": -1.220, "delta_g_ev": -1.204}
{"reaction": "CCCN=CCC(=O)O + CN ⇌ CCCN=CCC(=O)NC + O", "type": "condensation of the acid with methylamine", "heat_of_reaction_ev": -0.297, "delta_g_ev": -0.283}
{"reaction": "CCCN=CCC(=O)O + ClCl ⇌ CCC(Cl)N=CCC(=O)O + Cl", "type": "chlorination of a saturated carbon", "heat_of_reaction_ev": -1.359, "delta_g_ev": -1.347}